Tautomeric equilibria (computed, gas phase, 298.15 K, from a machine-learned potential, ±2 kJ/mol)

{"tautomer_a": "S=C1C=CC=C(OCS)C1", "tautomer_b": "SCOc1cccc(S)c1", "delta_h_a_to_b_kj_per_mol": -89, "delta_g_a_to_b_kj_per_mol": -89, "b_at_equilibrium": ">99"}
{"tautomer_a": "S=C1C=CC=C(OCBr)C1", "tautomer_b": "Sc1cccc(OCBr)c1", "delta_h_a_to_b_kj_per_mol": -92, "delta_g_a_to_b_kj_per_mol": -92, "b_at_equilibrium": ">99"}
{"tautomer_a": "S=C1C=CC=C(OCC2CC2)C1", "tautomer_b": "Sc1cccc(OCC2CC2)c1", "delta_h_a_to_b_kj_per_mol": -86, "delta_g_a_to_b_kj_per_mol": -87, "b_at_equilibrium": ">99"}
{"tautomer_a": "S=C1C=CC=C(OCCc2ccccc2)C1", "tautomer_b": "Sc1cccc(OCCc2ccccc2)c1", "delta_h_a_to_b_kj_per_mol": -87, "delta_g_a_to_b_kj_per_mol": -87, "b_at_equilibrium": ">99"}